Calculated reaction energies (gas phase, 298.15 K, ±0.04 eV)

reaction: type | heat of reaction (eV) | Gibbs energy of reaction (eV) | log10 K
- CC(=O)Oc1c[nH]c2cc(C(C)(C)C)ccc12 + ClCl (chlorine) → CC(C)(C)c1ccc2c(OC(=O)CCl)c[nH]c2c1 + Cl (hydrogen chloride): chlorination of a saturated carbon | -0.972 | -0.917 | 15.5
- CC(=O)Oc1c[nH]c2cc(C(C)(C)C)ccc12 + O (water) → CC(=O)O (acetic acid) + CC(C)(C)c1ccc2c(O)c[nH]c2c1: hydrolysis of the C(=O)-O bond | 0.065 | -0.048 | 0.8
- CC(=O)Oc1c[nH]c2cc(C(C)C)ccc12 + O (water) → CC(=O)O (acetic acid) + CC(C)c1ccc2c(O)c[nH]c2c1: hydrolysis of the C(=O)-O bond | 0.064 | -0.046 | 0.8
- CC(=O)Oc1c[nH]c2cc(C(C)C)ccc12 + ClCl (chlorine) → CC(C)c1ccc2c(OC(=O)CCl)c[nH]c2c1 + Cl (hydrogen chloride): chlorination of a saturated carbon | -0.990 | -0.949 | 16.0
- CC(=O)Oc1c[nH]c2cc(C=O)ccc12 + O (water) → CC(=O)Oc1c[nH]c2cc(C(O)O)ccc12: hydration of the carbonyl group | -0.106 | 0.382 | -6.5
- CC(=O)Oc1c[nH]c2cc(C=O)ccc12 + C#N (hydrogen cyanide) → CC(=O)Oc1c[nH]c2cc(C(O)C#N)ccc12: addition of hydrogen cyanide to the carbonyl group | -0.379 | 0.097 | -1.6
- CC(=O)Oc1c[nH]c2cc(CN)ccc12 + O[N+](=O)[O-] (nitric acid) → CC(=O)Oc1c([N+](=O)[O-])[nH]c2cc(CN)ccc12 + O (water): nitration of the aromatic ring with nitric acid | -1.225 | -1.146 | 19.4
- CC(=O)Oc1c[nH]c2cc(CN)ccc12 + ClCl (chlorine) → CC(=O)Oc1c[nH]c2cc(CN)c(Cl)cc12 + Cl (hydrogen chloride): chlorination of the aromatic ring | -1.298 | -1.259 | 21.3
- CC(=O)Oc1c[nH]c2cc(Cl)ccc12 + ClCl (chlorine) → O=C(CCl)Oc1c[nH]c2cc(Cl)ccc12 + Cl (hydrogen chloride): chlorination of a saturated carbon | -0.978 | -0.938 | 15.9
- CC(=O)Oc1c[nH]c2cc(Cl)ccc12 + O[N+](=O)[O-] (nitric acid) → CC(=O)Oc1c[nH]c2c([N+](=O)[O-])c(Cl)ccc12 + O (water): nitration of the aromatic ring with nitric acid | -1.108 | -1.028 | 17.4
- CC(=O)Oc1c[nH]c2cc(N(C)C)ccc12 + ClCl (chlorine) → CN(C)c1ccc2c(OC(=O)CCl)c[nH]c2c1 + Cl (hydrogen chloride): chlorination of a saturated carbon | -0.981 | -0.951 | 16.1
- CC(=O)Oc1c[nH]c2cc(N(C)C)ccc12 + ClCl (chlorine) → CC(=O)Oc1c[nH]c2c(Cl)c(N(C)C)ccc12 + Cl (hydrogen chloride): chlorination of the aromatic ring | -1.244 | -1.207 | 20.4
- CC(=O)Oc1c[nH]c2cc(N)ccc12 + O[N+](=O)[O-] (nitric acid) → CC(=O)Oc1c[nH]c2c([N+](=O)[O-])c(N)ccc12 + O (water): nitration of the aromatic ring with nitric acid | -1.591 | -1.507 | 25.5
- CC(=O)Oc1c[nH]c2cc(N)ccc12 + O (water) → CC(=O)O (acetic acid) + Nc1ccc2c(O)c[nH]c2c1: hydrolysis of the C(=O)-O bond | 0.068 | -0.041 | 0.7
- CC(=O)Oc1c[nH]c2cc(O)ccc12 + C (methane) → CC (ethane) + O=COc1c[nH]c2cc(O)ccc12: exchange of groups with methane | 0.429 | 0.424 | -7.2
- CC(=O)Oc1c[nH]c2cc(O)ccc12 + O (water) → CC(=O)O (acetic acid) + Oc1ccc2c(O)c[nH]c2c1: hydrolysis of the C(=O)-O bond | 0.065 | -0.017 | 0.3
- CC(=O)Oc1c[nH]c2cc(S(C)(=O)=O)ccc12 + C (methane) → CC (ethane) + CS(=O)(=O)c1ccc2c(OC=O)c[nH]c2c1: exchange of groups with methane | 0.444 | 0.435 | -7.4
- CC(=O)Oc1c[nH]c2cc(S(C)(=O)=O)ccc12 + O[N+](=O)[O-] (nitric acid) → CC(=O)Oc1c[nH]c2cc(S(C)(=O)=O)cc([N+](=O)[O-])c12 + O (water): nitration of the aromatic ring with nitric acid | -1.161 | -1.063 | 18.0
- CC(=O)Oc1c[nH]c2cc([N+](=O)[O-])ccc12 + ClCl (chlorine) → O=C(CCl)Oc1c[nH]c2cc([N+](=O)[O-])ccc12 + Cl (hydrogen chloride): chlorination of a saturated carbon | -0.968 | -0.926 | 15.7
- CC(=O)Oc1c[nH]c2cc([N+](=O)[O-])ccc12 + ClCl (chlorine) → CC(=O)Oc1c[nH]c2c(Cl)c([N+](=O)[O-])ccc12 + Cl (hydrogen chloride): chlorination of the aromatic ring | -1.000 | -0.976 | 16.5
- CC(=O)Oc1ccc2c(Br)c[nH]c2c1 + ClCl (chlorine) → CC(=O)Oc1ccc2c(Br)c[nH]c2c1Cl + Cl (hydrogen chloride): chlorination of the aromatic ring | -1.260 | -1.236 | 20.9
- CC(=O)Oc1ccc2c(Br)c[nH]c2c1 + O[N+](=O)[O-] (nitric acid) → CC(=O)Oc1ccc2c(Br)c[nH]c2c1[N+](=O)[O-] + O (water): nitration of the aromatic ring with nitric acid | -1.276 | -1.171 | 19.8
- CC(=O)Oc1ccc2c(C#N)c[nH]c2c1 + O (water) → CC(=O)O (acetic acid) + N#Cc1c[nH]c2cc(O)ccc12: hydrolysis of the C(=O)-O bond | -0.086 | -0.144 | 2.4
- CC(=O)Oc1ccc2c(C#N)c[nH]c2c1 + O[N+](=O)[O-] (nitric acid) → CC(=O)Oc1cc2[nH]cc(C#N)c2cc1[N+](=O)[O-] + O (water): nitration of the aromatic ring with nitric acid | -1.114 | -1.028 | 17.4